Bond dissociation enthalpy by substituent (calculated, gas phase, 298.15 K, machine-learned potential, ±0.5 kcal/mol):

substituent: molecule; product; bond dissociation enthalpy (kcal/mol)
- formyl: C#CC(C)(C)CC=O; C#C[C](C)C + [CH2]C=O; 68.6
- mercapto: C#CC(C)(C)CS; C#C[C](C)C + [CH2]S; 70.7
- tert-butyl: C#CC(C)(C)CC(C)(C)C; C#C[C](C)C + [CH2]C(C)(C)C; 71.6
- carbamoyl: C#CC(C)(C)CC(N)=O; C#C[C](C)C + [CH2]C(N)=O; 73.5
- methylsulfonyl: C#CC(C)(C)CS(C)(=O)=O; C#C[C](C)C + [CH2]S(C)(=O)=O; 77.1